Computed reaction enthalpies from bond strengths (isolated molecules, 298.15 K, bond dissociation enthalpies in kJ/mol, ±2 kJ/mol)

C=Cc1coc(Br)n1 + methane, C → bromomethane, CBr + C=Cc1cocn1
Broken: Br-C in C=Cc1coc(Br)n1 351, C-H in methane, C 438
Formed: Br-C in bromomethane, CBr 294, C-H in C=Cc1cocn1 497
ΔH = 789 - 791 = -2 kJ/mol

NC(C(=O)O)C(=O)NC[N+](=O)[O-] + methane, C → CC(=O)C(N)C(=O)O + NC[N+](=O)[O-]
Broken: C-N in NC(C(=O)O)C(=O)NC[N+](=O)[O-] 427, C-H in methane, C 438
Formed: C-C in CC(=O)C(N)C(=O)O 371, N-H in NC[N+](=O)[O-] 425
ΔH = 865 - 796 = 69 kJ/mol